Electron affinities of radicals (computed, isolated molecules, 298.15 K, machine-learned potential, ±0.6 kcal/mol):

radical	anion	electron affinity (kcal/mol)
CC(C)C1(S([NH])(=O)=O)CCCC(N)C1	CC(C)C1(S([NH-])(=O)=O)CCCC(N)C1	77.2